**Calculated effects of one substituent (gas phase, 298.15 K, from a machine-learned potential, ±2 kJ/mol)**

Bond dissociation enthalpy

substituent	molecule	product	bond dissociation enthalpy (kJ/mol)
dimethylamino	CC(C)CCCCN(C)C	CC(C)[CH]CCCN(C)C + [H]	414
carbamoyl	CC(C)CCCCC(N)=O	CC(C)[CH]CCCC(N)=O + [H]	414
tert-butyl	CC(C)CCCCC(C)(C)C	CC(C)[CH]CCCC(C)(C)C + [H]	414
amino	CC(C)CCCCN	CC(C)[CH]CCCN + [H]	414
vinyl	C=CCCCCC(C)C	C=CCCC[CH]C(C)C + [H]	414
mercapto	CC(C)CCCCS	CC(C)[CH]CCCS + [H]	415
acetoxy	CC(=O)OCCCCC(C)C	CC(=O)OCCC[CH]C(C)C + [H]	415
trifluoromethyl	CC(C)CCCCC(F)(F)F	CC(C)[CH]CCCC(F)(F)F + [H]	415
acetyl	CC(=O)CCCCC(C)C	CC(=O)CCC[CH]C(C)C + [H]	415
formyl	CC(C)CCCCC=O	CC(C)[CH]CCCC=O + [H]	415
isopropyl	CC(C)CCCCC(C)C	CC(C)[CH]CCCC(C)C + [H]	416
methoxycarbonyl	COC(=O)CCCCC(C)C	COC(=O)CCC[CH]C(C)C + [H]	417

Deprotonation enthalpy

substituent	molecule	product	deprotonation enthalpy (kJ/mol)
carboxy	O=C(O)CC(=O)c1cccc(C2CC2)c1	O=C(O)[CH-]C(=O)c1cccc(C2CC2)c1	1371
nitro	O=C(C[N+](=O)[O-])c1cccc(C2CC2)c1	O=C([CH-][N+](=O)[O-])c1cccc(C2CC2)c1	1394
cyano	N#CCC(=O)c1cccc(C2CC2)c1	N#C[CH-]C(=O)c1cccc(C2CC2)c1	1404
methylsulfonyl	CS(=O)(=O)CC(=O)c1cccc(C2CC2)c1	CS(=O)(=O)[CH-]C(=O)c1cccc(C2CC2)c1	1411
acetyl	CC(=O)CC(=O)c1cccc(C2CC2)c1	CC(=O)[CH-]C(=O)c1cccc(C2CC2)c1	1416
methoxycarbonyl	COC(=O)CC(=O)c1cccc(C2CC2)c1	COC(=O)[CH-]C(=O)c1cccc(C2CC2)c1	1432
ethynyl	C#CCC(=O)c1cccc(C2CC2)c1	C#C[CH-]C(=O)c1cccc(C2CC2)c1	1450
hydroxy	O=C(CO)c1cccc(C2CC2)c1	O=C([CH-]O)c1cccc(C2CC2)c1	1482
methoxy	COCC(=O)c1cccc(C2CC2)c1	CO[CH-]C(=O)c1cccc(C2CC2)c1	1497
fluoro	O=C(CF)c1cccc(C2CC2)c1	O=C([CH-]F)c1cccc(C2CC2)c1	1497
ethyl	CCCC(=O)c1cccc(C2CC2)c1	CC[CH-]C(=O)c1cccc(C2CC2)c1	1507
H	CC(=O)c1cccc(C2CC2)c1	[CH2-]C(=O)c1cccc(C2CC2)c1	1520